## Bonds broken and formed (calculated, gas phase, 298.15 K, bond dissociation enthalpies in kcal/mol, from a machine-learned potential, ±0.6 kcal/mol)

C#CC(NC(C)=O)NC(=O)c1ccccc1 + C -> CNC(C)=O + C#CCNC(=O)c1ccccc1
Broken: N-C in C#CC(NC(C)=O)NC(=O)c1ccccc1 78.7, C-H in C 104.7
Formed: N-C in CNC(C)=O 94.3, C-H in C#CCNC(=O)c1ccccc1 82.0
ΔH = 183.4 - 176.3 = 7.1 kcal/mol